**Enthalpies of isomers, calculated (gas phase, 298.15 K)**

C16H19N3OS (±0.013 eV)

isomer: ΔH relative to the lowest isomer listed (eV)
c1cnc2cnc(OCCS[C@@H]3CN[C@@H]4CC[C@@H]43)cc2c1: 0.000
c1cnc2cnc(OCCS[C@@H]3CN[C@H]4CC[C@H]43)cc2c1: 0.044

C9H14OS2 (±0.01 eV)

C=C[C@@H](S/C=C/[S@](C)=O)C1CC1: 0.000
C=C[C@@H](S/C=C/[S@@](C)=O)C1CC1: 0.002
C=C[C@@H](S/C=C\[S@](C)=O)C1CC1: 0.094
C=C[C@@H](S/C=C\[S@@](C)=O)C1CC1: 0.103

C7H9N5O5S (±0.012 eV)

CS(=O)(=O)c1cc([N+](=O)[O-])c(/C=N/O)c(NN)n1: 0.000
CS(=O)(=O)c1cc([N+](=O)[O-])c(/C=N\O)c(NN)n1: 0.159

C4H5FO3 (±0.008 eV)

O=C1O[C@@H](O)C[C@@H]1F: 0.000
O=C1O[C@@H](O)C[C@H]1F: 0.049

C8H16N2O4S2 (±0.03 eV)

CS(=O)(=O)[C@@]12CC[C@@H](S(N)(=O)=O)[C@@H]1CCN2: 0.000
CN[C@@]1(N)C[C@@]1(SC)S(=O)(=O)CCC(=O)O: 0.687
CN(C)[C@@]1(CS(C)(=O)=O)SCC[C@@H]1[N+](=O)[O-]: 3.435

C16H20N2O2 (±0.013 eV)

O=C(O/C=N/[C@@H]1CCC[C@@H]2CCC[C@H]21)c1cccnc1: 0.000
O=C(O/C=N/[C@@H]1CCC[C@H]2CCC[C@H]21)c1cccnc1: 0.043
O=C(O/C=N/[C@@H]1CCC[C@@H]2CCC[C@@H]21)c1cccnc1: 0.062
O=C(O/C=N\[C@@H]1CCC[C@@H]2CCC[C@@H]21)c1cccnc1: 0.066

C7H14O3S (±0.02 eV)

CS[C@@H](O)C(=O)OCC(C)C: 0.000
CS[C@@H](O)[C@H](O)CCC(C)=O: 0.241
COCC[C@@H](CS)C(=O)OC: 0.582
CCC[C@@H](CC=O)S(C)(=O)=O: 0.654

C5H8FNO (±0.008 eV)

CC(=O)N/C=C(/C)F: 0.000
CC(=O)N/C=C(\C)F: 0.170